Bond dissociation enthalpies (computed, isolated molecules, 298.15 K, some bonds left out, ±2 kJ/mol)

O=CC(=NO)c1cc(CCO)ncn1:

bond: radicals formed | bond dissociation enthalpy (kJ/mol)
N-O: [N]=C(C=O)c1cc(CCO)ncn1 + [OH] (hydroxyl radical) | 288.9
C-C: O=C[C]=NO + OCCc1c[c]ncn1 | 455.4
C-C: O=CC(=NO)c1c[c]ncn1 + [CH2]CO | 431.8
C-C: [CH2]c1cc(C(C=O)=NO)ncn1 + [CH2]O | 328.4
C-O: [CH2]Cc1cc(C(C=O)=NO)ncn1 + [OH] (hydroxyl radical) | 402.8
C-H: O=[C]C(=NO)c1cc(CCO)ncn1 + [H] (hydrogen atom) | 391.4
O-H: [O]N=C(C=O)c1cc(CCO)ncn1 + [H] (hydrogen atom) | 347.5
C-H: O=CC(=NO)c1[c]c(CCO)ncn1 + [H] (hydrogen atom) | 479.4
C-H: O=CC(=NO)c1cc([CH]CO)ncn1 + [H] (hydrogen atom) | 377.3
C-H: O=CC(=NO)c1cc(C[CH]O)ncn1 + [H] (hydrogen atom) | 393.6
O-H: [O]CCc1cc(C(C=O)=NO)ncn1 + [H] (hydrogen atom) | 447.1
C-H: O=CC(=NO)c1cc(CCO)n[c]n1 + [H] (hydrogen atom) | 459.3

O=CC(=O)c1nnn[nH]1:

C-C: [CH]=O (formyl radical) + O=[C]c1nnn[nH]1 | 310.9
C-C: O=[C]C=O + [c]1nnn[nH]1 | 422.2
C-H: O=[C]C(=O)c1nnn[nH]1 + [H] (hydrogen atom) | 353.3

O=CC(Cl)C(c1[nH]cc2ccccc12)C1CCCCC1:

C-C: [CH]=O (formyl radical) + Cl[CH]C(c1[nH]cc2ccccc12)C1CCCCC1 | 330.0
C-Cl: O=C[CH]C(c1[nH]cc2ccccc12)C1CCCCC1 + [Cl] (chlorine atom) | 314.4
C-C: O=C[CH]Cl + [CH](c1[nH]cc2ccccc12)C1CCCCC1 | 252.3
C-C: O=CC(Cl)[CH]C1CCCCC1 + [c]1[nH]cc2ccccc12 | 446.5
C-C: O=CC(Cl)[CH]c1[nH]cc2ccccc12 + [CH]1CCCCC1 | 281.0
C-H: O=[C]C(Cl)C(c1[nH]cc2ccccc12)C1CCCCC1 + [H] (hydrogen atom) | 372.5
C-H: O=C[C](Cl)C(c1[nH]cc2ccccc12)C1CCCCC1 + [H] (hydrogen atom) | 348.2
C-H: O=CC(Cl)[C](c1[nH]cc2ccccc12)C1CCCCC1 + [H] (hydrogen atom) | 333.2
N-H: O=CC(Cl)C(C1=c2ccccc2=C[N]1)C1CCCCC1 + [H] (hydrogen atom) | 325.5
C-H: O=CC(Cl)C(c1[nH][c]c2ccccc12)C1CCCCC1 + [H] (hydrogen atom) | 488.9
C-H: O=CC(Cl)C(c1[nH]cc2[c]cccc12)C1CCCCC1 + [H] (hydrogen atom) | 470.9
C-H: O=CC(Cl)C(c1[nH]cc2c[c]ccc12)C1CCCCC1 + [H] (hydrogen atom) | 471.3
C-H: O=CC(Cl)C(c1[nH]cc2cc[c]cc12)C1CCCCC1 + [H] (hydrogen atom) | 467.6
C-H: O=CC(Cl)C(c1[nH]cc2ccc[c]c12)C1CCCCC1 + [H] (hydrogen atom) | 468.8
C-H: O=CC(Cl)C([C]1CCCCC1)c1[nH]cc2ccccc12 + [H] (hydrogen atom) | 409.0
C-H: O=CC(Cl)C(c1[nH]cc2ccccc12)C1[CH]CCCC1 + [H] (hydrogen atom) | 413.1
C-H: O=CC(Cl)C(c1[nH]cc2ccccc12)C1C[CH]CCC1 + [H] (hydrogen atom) | 415.0
C-H: O=CC(Cl)C(c1[nH]cc2ccccc12)C1CC[CH]CC1 + [H] (hydrogen atom) | 415.0

O=CC(F)(F)c1cnnc(Cl)n1:

C-C: [CH]=O (formyl radical) + F[C](F)c1cnnc(Cl)n1 | 294.1
C-F: O=C[C](F)c1cnnc(Cl)n1 + [F] (fluorine atom) | 407.8
C-C: O=C[C](F)F + Clc1n[c]cnn1 | 362.8
C-Cl: O=CC(F)(F)c1cnn[c]n1 + [Cl] (chlorine atom) | 392.0
C-H: O=[C]C(F)(F)c1cnnc(Cl)n1 + [H] (hydrogen atom) | 382.5
C-H: O=CC(F)(F)c1[c]nnc(Cl)n1 + [H] (hydrogen atom) | 469.3

O=CC(O)c1cc(NC(=O)C2CC2)c(Cl)[nH]1:

C-C: [CH]=O (formyl radical) + O=C(Nc1cc([CH]O)[nH]c1Cl)C1CC1 | 289.4
C-O: O=C[CH]c1cc(NC(=O)C2CC2)c(Cl)[nH]1 + [OH] (hydroxyl radical) | 284.1
C-C: O=C[CH]O + O=C(Nc1c[c][nH]c1Cl)C1CC1 | 388.1
C-N: O=CC(O)c1c[c]c(Cl)[nH]1 + [NH]C(=O)C1CC1 | 489.7
C-N: [NH]c1cc(C(O)C=O)[nH]c1Cl + O=[C]C1CC1 | 340.5
C-C: O=[C]Nc1cc(C(O)C=O)[nH]c1Cl + [CH]1CC1 | 419.1
C-Cl: O=CC(O)c1cc(NC(=O)C2CC2)[c][nH]1 + [Cl] (chlorine atom) | 415.2
C-H: O=[C]C(O)c1cc(NC(=O)C2CC2)c(Cl)[nH]1 + [H] (hydrogen atom) | 390.4
C-H: O=C[C](O)c1cc(NC(=O)C2CC2)c(Cl)[nH]1 + [H] (hydrogen atom) | 286.5
O-H: [O]C(C=O)c1cc(NC(=O)C2CC2)c(Cl)[nH]1 + [H] (hydrogen atom) | 454.2
C-H: O=CC(O)c1[c]c(NC(=O)C2CC2)c(Cl)[nH]1 + [H] (hydrogen atom) | 503.9
N-H: O=CC(O)c1cc([N]C(=O)C2CC2)c(Cl)[nH]1 + [H] (hydrogen atom) | 383.3
C-H: O=CC(O)c1cc(NC(=O)[C]2CC2)c(Cl)[nH]1 + [H] (hydrogen atom) | 455.0
C-H: O=CC(O)c1cc(NC(=O)C2[CH]C2)c(Cl)[nH]1 + [H] (hydrogen atom) | 458.1
N-H: O=CC(O)C1=CC(NC(=O)C2CC2)=C(Cl)[N]1 + [H] (hydrogen atom) | 344.8